Bonds broken and formed (computed, gas phase, 298.15 K, bond dissociation enthalpies in kJ/mol, from a machine-learned potential, ±1.9 kJ/mol)

CC(C)SC1CN1 + C (methane) → CC (ethane) + CCSC1CN1
Broken: C-C in CC(C)SC1CN1 349.9, C-H in C (methane) 438.0
Formed: C-C in CC (ethane) 376.5, C-H in CCSC1CN1 393.1
ΔH = 787.9 - 769.6 = 18.3 kJ/mol